**Conformers (computed, isolated molecules, atoms numbered as in the SMILES, hydrogens last, ±0.4 kJ/mol)**

CC(=O)O[C@H](NCN)C(=O)O:

conformer	shape	ΔE (kJ/mol)
1	C1-C2-O4-C5 171°; C2-O4-C5-N6 65°; O4-C5-N6-C7 141°; C5-N6-C7-N8 69°; N6-C7-N8-H19 90°; hydrogen bond O11-H···N8 1.76 Å	0.0
2	C1-C2-O4-C5 -178°; C2-O4-C5-N6 -180°; O4-C5-N6-C7 68°; C5-N6-C7-N8 68°; N6-C7-N8-H19 70°	2.9
3	C1-C2-O4-C5 -171°; C2-O4-C5-N6 -160°; O4-C5-N6-C7 139°; C5-N6-C7-N8 63°; N6-C7-N8-H19 93°; hydrogen bond O11-H···N8 1.80 Å	3.4
4	C1-C2-O4-C5 -178°; C2-O4-C5-N6 68°; O4-C5-N6-C7 145°; C5-N6-C7-N8 -68°; N6-C7-N8-H19 172°	5.5
5	C1-C2-O4-C5 -178°; C2-O4-C5-N6 -171°; O4-C5-N6-C7 -53°; C5-N6-C7-N8 85°; N6-C7-N8-H19 -73°	11.9

O[C@H](c1nnsn1)[C@H]1Cc2cc3ncncc3cc2O1:

conformer	shape	ΔE (kJ/mol)
1	H21-O1-C2-C3 28°; O1-C2-C3-N4 -31°; O1-C2-C8-C9 72°; hydrogen bond O1-H···N4 2.20 Å	0.0
2	H21-O1-C2-C3 44°; O1-C2-C3-N4 166°; O1-C2-C8-C9 -53°	1.2
3	H21-O1-C2-C3 42°; O1-C2-C3-N4 168°; O1-C2-C8-C9 -54°	1.3
4	H21-O1-C2-C3 33°; O1-C2-C3-N4 -19°; O1-C2-C8-C9 -50°; hydrogen bond O1-H···N4 2.21 Å	2.0
5	H21-O1-C2-C3 39°; O1-C2-C3-N4 -20°; O1-C2-C8-C9 -53°	2.4

C=Cc1ncc(NC(=O)CCCCn2cc(CO)cn2)[nH]1:

conformer	shape	ΔE (kJ/mol)
1	C1-C2-C3-N4 1°; C5-C6-N7-C8 -176°; C6-N7-C8-O9 -11°; N7-C8-C10-C11 -42°; C8-C10-C11-C12 -70°; hydrogen bond O18-H···N4 2.04 Å; hydrogen bond N21-H···O9 2.03 Å	0.0
2	C1-C2-C3-N4 180°; C5-C6-N7-C8 -179°; C6-N7-C8-O9 -4°; N7-C8-C10-C11 -79°; C8-C10-C11-C12 157°; hydrogen bond N7-H···N20 2.04 Å; hydrogen bond N21-H···O9 2.04 Å	1.9
3	C1-C2-C3-N4 0°; C5-C6-N7-C8 -163°; C6-N7-C8-O9 -18°; N7-C8-C10-C11 -72°; C8-C10-C11-C12 -66°; hydrogen bond O18-H···N4 2.09 Å; hydrogen bond N21-H···O9 2.08 Å	6.6
4	C1-C2-C3-N4 0°; C5-C6-N7-C8 -180°; C6-N7-C8-O9 3°; N7-C8-C10-C11 79°; C8-C10-C11-C12 -157°; hydrogen bond N7-H···N20 2.05 Å; hydrogen bond N21-H···O9 2.05 Å	7.7
5	C1-C2-C3-N4 -1°; C5-C6-N7-C8 178°; C6-N7-C8-O9 2°; N7-C8-C10-C11 -150°; C8-C10-C11-C12 66°; hydrogen bond N21-H···O9 2.05 Å	18.8

CCC(=O)OC(=O)COC(F)(F)F:

conformer	shape	ΔE (kJ/mol)
1	C1-C2-C3-O4 2°; C2-C3-O5-C6 -165°; C3-O5-C6-O7 -134°; O5-C6-C8-O9 21°; C6-C8-O9-C10 88°	0.0
2	C1-C2-C3-O4 -112°; C2-C3-O5-C6 -166°; C3-O5-C6-O7 -133°; O5-C6-C8-O9 23°; C6-C8-O9-C10 87°	1.5
3	C1-C2-C3-O4 -104°; C2-C3-O5-C6 -165°; C3-O5-C6-O7 -134°; O5-C6-C8-O9 24°; C6-C8-O9-C10 -170°	3.2
4	C1-C2-C3-O4 -119°; C2-C3-O5-C6 166°; C3-O5-C6-O7 134°; O5-C6-C8-O9 -22°; C6-C8-O9-C10 -87°	4.3
5	C1-C2-C3-O4 -2°; C2-C3-O5-C6 -176°; C3-O5-C6-O7 -164°; O5-C6-C8-O9 169°; C6-C8-O9-C10 -93°	6.1

C[S@](=O)C[C@H](Cl)CCl:

conformer	shape	ΔE (kJ/mol)
1	C1-S2-C4-C5 169°; S2-C4-C5-Cl6 -177°; C4-C5-C7-Cl8 54°	0.0
2	C1-S2-C4-C5 172°; S2-C4-C5-Cl6 52°; C4-C5-C7-Cl8 -66°	1.5
3	C1-S2-C4-C5 69°; S2-C4-C5-Cl6 -96°; C4-C5-C7-Cl8 56°	4.3
4	C1-S2-C4-C5 -177°; S2-C4-C5-Cl6 67°; C4-C5-C7-Cl8 -167°	6.7
5	C1-S2-C4-C5 170°; S2-C4-C5-Cl6 -172°; C4-C5-C7-Cl8 -176°	6.9

C[S@](=O)C[C@@H](Cl)CCl:

conformer	shape	ΔE (kJ/mol)
1	C1-S2-C4-C5 168°; S2-C4-C5-Cl6 68°; C4-C5-C7-Cl8 64°	0.0
2	C1-S2-C4-C5 171°; S2-C4-C5-Cl6 158°; C4-C5-C7-Cl8 -60°	3.8
3	C1-S2-C4-C5 -179°; S2-C4-C5-Cl6 166°; C4-C5-C7-Cl8 173°	5.4
4	C1-S2-C4-C5 170°; S2-C4-C5-Cl6 68°; C4-C5-C7-Cl8 173°	6.7
5	C1-S2-C4-C5 -105°; S2-C4-C5-Cl6 67°; C4-C5-C7-Cl8 64°	8.4